Conformers (computed, isolated molecules, atoms numbered as in the SMILES, hydrogens last, ±0.004 eV)

CC(=O)N/C(=C/c1ncon1)c1c(F)ncc2cnc(Cl)cc12

| conformer | shape | ΔE (eV) |
| --- | --- | --- |
| 1 | C1-C2-N4-C5 174°; C2-N4-C5-C6 4°; C5-C6-C7-N8 5°; N4-C5-C12-C13 73° | 0.000 |
| 2 | C1-C2-N4-C5 -179°; C2-N4-C5-C6 -3°; C5-C6-C7-N8 -9°; N4-C5-C12-C13 -73° | 0.002 |
| 3 | C1-C2-N4-C5 176°; C2-N4-C5-C6 3°; C5-C6-C7-N8 -174°; N4-C5-C12-C13 76° | 0.026 |
| 4 | C1-C2-N4-C5 179°; C2-N4-C5-C6 151°; C5-C6-C7-N8 -4°; N4-C5-C12-C13 -65° | 0.054 |
| 5 | C1-C2-N4-C5 179°; C2-N4-C5-C6 154°; C5-C6-C7-N8 171°; N4-C5-C12-C13 -66° | 0.082 |

CC(=O)N/C(=C\c1ncon1)c1c(F)ncc2cnc(Cl)cc12

| conformer | shape | ΔE (eV) |
| --- | --- | --- |
| 1 | C1-C2-N4-C5 179°; C2-N4-C5-C6 -163°; C5-C6-C7-N8 -3°; N4-C5-C12-C13 -118°; hydrogen bond N4-H···N8 1.98 Å | 0.000 |
| 2 | C1-C2-N4-C5 174°; C2-N4-C5-C6 -169°; C5-C6-C7-N8 -2°; N4-C5-C12-C13 -110°; hydrogen bond N4-H···N8 1.98 Å | 0.003 |
| 3 | C1-C2-N4-C5 1°; C2-N4-C5-C6 156°; C5-C6-C7-N8 6°; N4-C5-C12-C13 117°; hydrogen bond N4-H···N8 2.02 Å | 0.155 |
| 4 | C1-C2-N4-C5 2°; C2-N4-C5-C6 -157°; C5-C6-C7-N8 176°; N4-C5-C12-C13 -118°; hydrogen bond N4-H···N11 2.02 Å | 0.169 |

CC(=O)N/C(=C/c1nnc[nH]1)c1ncc(/C=N/O)nn1

| conformer | shape | ΔE (eV) |
| --- | --- | --- |
| 1 | C1-C2-N4-C5 178°; C2-N4-C5-C6 136°; C5-C6-C7-N8 -163°; N4-C5-C12-N13 -29°; C14-C15-C16-N17 1°; hydrogen bond N11-H···N20 1.92 Å | 0.000 |
| 2 | C1-C2-N4-C5 176°; C2-N4-C5-C6 5°; C5-C6-C7-N8 -179°; N4-C5-C12-N13 178°; C14-C15-C16-N17 0°; hydrogen bond N4-H···N20 1.99 Å; hydrogen bond N11-H···N13 1.92 Å | 0.010 |
| 3 | C1-C2-N4-C5 -4°; C2-N4-C5-C6 49°; C5-C6-C7-N8 -179°; N4-C5-C12-N13 -13°; C14-C15-C16-N17 1°; hydrogen bond N11-H···N20 1.91 Å | 0.060 |
| 4 | C1-C2-N4-C5 177°; C2-N4-C5-C6 -4°; C5-C6-C7-N8 47°; N4-C5-C12-N13 35°; C14-C15-C16-N17 4° | 0.136 |

CC(=O)N/C(=C\c1nnc[nH]1)c1ncc(/C=N/O)nn1

| conformer | shape | ΔE (eV) |
| --- | --- | --- |
| 1 | C1-C2-N4-C5 180°; C2-N4-C5-C6 -146°; C5-C6-C7-N8 -8°; N4-C5-C12-N13 36°; C14-C15-C16-N17 0°; hydrogen bond N4-H···N8 1.97 Å | 0.000 |
| 2 | C1-C2-N4-C5 175°; C2-N4-C5-C6 -146°; C5-C6-C7-N8 -7°; N4-C5-C12-N13 37°; C14-C15-C16-N17 -1°; hydrogen bond N4-H···N8 1.97 Å | 0.013 |
| 3 | C1-C2-N4-C5 162°; C2-N4-C5-C6 61°; C5-C6-C7-N8 154°; N4-C5-C12-N13 176°; C14-C15-C16-N17 -1°; hydrogen bond N11-H···O3 1.78 Å | 0.023 |
| 4 | C1-C2-N4-C5 -163°; C2-N4-C5-C6 -61°; C5-C6-C7-N8 -153°; N4-C5-C12-N13 -176°; C14-C15-C16-N17 1°; hydrogen bond N11-H···O3 1.78 Å | 0.025 |
| 5 | C1-C2-N4-C5 176°; C2-N4-C5-C6 -145°; C5-C6-C7-N8 -7°; N4-C5-C12-N13 -145°; C14-C15-C16-N17 3°; hydrogen bond N4-H···N8 1.98 Å | 0.047 |

CC(=O)N/C(=C\c1nnc[nH]1)c1ncc(/C=N\O)nn1

| conformer | shape | ΔE (eV) |
| --- | --- | --- |
| 1 | C1-C2-N4-C5 -180°; C2-N4-C5-C6 -147°; C5-C6-C7-N8 -7°; N4-C5-C12-N13 36°; C14-C15-C16-N17 -3°; hydrogen bond N4-H···N8 1.97 Å | 0.000 |
| 2 | C1-C2-N4-C5 -175°; C2-N4-C5-C6 147°; C5-C6-C7-N8 7°; N4-C5-C12-N13 -39°; C14-C15-C16-N17 0°; hydrogen bond N4-H···N8 1.98 Å | 0.014 |
| 3 | C1-C2-N4-C5 164°; C2-N4-C5-C6 58°; C5-C6-C7-N8 155°; N4-C5-C12-N13 176°; C14-C15-C16-N17 0°; hydrogen bond N11-H···O3 1.78 Å | 0.025 |
| 4 | C1-C2-N4-C5 -179°; C2-N4-C5-C6 -145°; C5-C6-C7-N8 -7°; N4-C5-C12-N13 -148°; C14-C15-C16-N17 1°; hydrogen bond N4-H···N8 1.98 Å | 0.025 |

CC(=O)N/C(=N/C#Cc1cc(F)n[nH]1)c1ccccc1

| conformer | shape | ΔE (eV) |
| --- | --- | --- |
| 1 | C1-C2-N4-C5 3°; C2-N4-C5-N6 9°; N4-C5-C15-C16 47° | 0.000 |
| 2 | C1-C2-N4-C5 -2°; C2-N4-C5-N6 -7°; N4-C5-C15-C16 -49° | 0.001 |
| 3 | C1-C2-N4-C5 173°; C2-N4-C5-N6 -153°; N4-C5-C15-C16 -135° | 0.056 |
| 4 | C1-C2-N4-C5 3°; C2-N4-C5-N6 148°; N4-C5-C15-C16 -50° | 0.085 |
| 5 | C1-C2-N4-C5 1°; C2-N4-C5-N6 150°; N4-C5-C15-C16 -51° | 0.087 |